## Calculated reaction enthalpies from bond strengths (gas phase, 298.15 K, bond dissociation enthalpies in kcal/mol, ±0.5 kcal/mol)

CC1CC1CCO + [H][H] (hydrogen) → OCCC1CC1 ((2-hydroxyethyl)cyclopropane) + C (methane); broken C-C in CC1CC1CCO 98.7, H-H in [H][H] (hydrogen) 104.1; formed C-H in OCCC1CC1 ((2-hydroxyethyl)cyclopropane) 108.8, C-H in C (methane) 104.7; ΔH 202.8 - 213.5 = -10.7 kcal/mol

CCC1CC1C(C)(C)C + S (hydrogen sulfide) → CCS + CC(C)(C)C1CC1 (tert-butylcyclopropane); broken C-C in CCC1CC1C(C)(C)C 97.7, S-H in S (hydrogen sulfide) 90.9; formed C-S in CCS 74.3, C-H in CC(C)(C)C1CC1 (tert-butylcyclopropane) 108.1; ΔH 188.6 - 182.4 = 6.2 kcal/mol